# Calculated bond lengths and angles (gas phase, atoms numbered as in the SMILES, hydrogens last)

## COC(=O)CC(=O)/C=C\[N+](=O)[O-]

bond	length (Å)
C1-O2	1.436
O2-C3	1.334
C3=O4	1.206
C3-C5	1.508
C5-C6	1.511
C6=O7	1.206
C6-C8	1.504
C8=C9	1.327
C9-N10	1.454
N10=O11	1.221
N10-O12	1.226

angle	value (degrees)
C1-O2-C3	114.6
O2-C3-O4	124.1
O2-C3-C5	111.1
O4-C3-C5	124.8
C3-C5-C6	110.5
C5-C6-O7	122.4
C5-C6-C8	118.0
O7-C6-C8	119.3
C6-C8-C9	126.9
C8-C9-N10	121.7
C9-N10-O11	116.4
C9-N10-O12	118.4
O11-N10-O12	125.3

## CC(=O)Nc1ccc2c(O)ccc(C(F)(F)F)c2c1

bond	length (Å)
C1-C2	1.510
C2=O3	1.214
C2-N4	1.374
N4-C5	1.403
C5:C6	1.414
C6:C7	1.371
C7:C8	1.412
C8:C9	1.421
C9-O10	1.358
C9:C11	1.371
C11:C12	1.407
C12:C13	1.370
C13-C14	1.497
C14-F15	1.345
C14-F16	1.345
C14-F17	1.335
C13:C18	1.429
C18:C19	1.411
C19:C5	1.379
C18:C8	1.418

angle	value (degrees)
C1-C2-O3	122.5
C1-C2-N4	113.4
O3-C2-N4	124.1
C2-N4-C5	129.2
N4-C5-C6	122.6
N4-C5-C19	117.1
C6-C5-C19	120.4
C5-C6-C7	119.1
C6-C7-C8	121.6
C7-C8-C9	121.3
C7-C8-C18	119.5
C9-C8-C18	119.3
C8-C9-O10	116.1
C8-C9-C11	121.0

## CN(C)[C@@H]1CC[C@H]1C(=O)Nc1csnn1

bond	length (Å)
C1-N2	1.456
N2-C3	1.454
N2-C4	1.446
C4-C5	1.554
C5-C6	1.550
C6-C7	1.538
C7-C8	1.501
C8=O9	1.217
C8-N10	1.371
N10-C11	1.385
C11:C12	1.373
C12:S13	1.687
S13:N14	1.671
N14:N15	1.290
C7-C4	1.539
N15:C11	1.365

angle	value (degrees)
C1-N2-C3	110.2
C1-N2-C4	111.6
C3-N2-C4	114.1
N2-C4-C5	126.3
N2-C4-C7	118.4
C5-C4-C7	87.8
C4-C5-C6	86.9
C5-C6-C7	88.0
C6-C7-C8	121.2
C6-C7-C4	87.9
C8-C7-C4	116.8
C7-C8-O9	124.5
C7-C8-N10	111.9
O9-C8-N10	123.6